# Computed enthalpies of isomers (isolated molecules, 298.15 K, ±1.2 kJ/mol)

## C10H17N7O3S

isomer                                                  relative enthalpy (kJ/mol)
NS(=O)(=O)c1nn[nH]c1NC(=O)[C@@H]1NN[C@@H]2CCCC[C@@H]21  24
NS(=O)(=O)c1nn[nH]c1NC(=O)[C@@H]1NN[C@H]2CCCC[C@@H]21   4
NS(=O)(=O)c1nn[nH]c1NC(=O)[C@@H]1NN[C@@H]2CCCC[C@H]21   0
NS(=O)(=O)c1nn[nH]c1NC(=O)[C@@H]1NN[C@H]2CCCC[C@H]21    12

## C10H10N2O3

isomer                              relative enthalpy (kJ/mol)
Nc1ccc(CC(=O)/C=C\[N+](=O)[O-])cc1  14
Nc1ccc(CC(=O)/C=C/[N+](=O)[O-])cc1  0